Isomers (calculated, isolated molecules, 298.15 K, machine-learned potential, ±1.6 kJ/mol):

**C19H36N4**

| isomer | enthalpy above the lowest of these (kJ/mol) |
| --- | --- |
| CN([C@H]1CN[C@H]2CCCC[C@@H]2C1)[C@@H]1CCN[C@H]2CCCC[C@H]2N1 | 34.7 |
| CN([C@H]1CN[C@H]2CCCC[C@@H]2C1)[C@H]1CCN[C@@H]2CCCC[C@@H]2N1 | 10.1 |
| CN([C@H]1CN[C@H]2CCCC[C@@H]2C1)[C@@H]1CCN[C@@H]2CCCC[C@@H]2N1 | 0.0 |
| CN([C@H]1CN[C@H]2CCCC[C@H]2C1)[C@H]1CCN[C@@H]2CCCC[C@@H]2N1 | 45.7 |

**C5H9BrN2O2**

| isomer | enthalpy above the lowest of these (kJ/mol) |
| --- | --- |
| NC(=O)N1CCO[C@H](Br)C1 | 56.8 |
| NC(=O)[C@H]1CN(Br)CCO1 | 163.4 |
| O=C(O)N1CCN(Br)CC1 | 115.0 |
| O=[N+]([O-])N1CCC(Br)CC1 | 377.4 |
| CN(C)CC(=O)O/N=C\Br | 311.5 |
| O=[N+]([O-])C1CCN(Br)CC1 | 419.6 |
| CC(=O)CNC(=O)NCBr | 26.9 |
| CO/C(CBr)=N/CC(N)=O | 98.0 |
| CC(=O)CNC(=O)[C@H](N)Br | 41.8 |
| CN(CBr)C(=O)CC(N)=O | 10.9 |
| CC(=O)NCNC(=O)CBr | 0.0 |
| CN(CC(N)=O)C(=O)CBr | 27.2 |